Conformers, calculated (isolated molecules, atoms numbered as in the SMILES, hydrogens last, machine-learned potential, ±0.4 kJ/mol):

CC(C)(C)O/N=C/c1cnnc(F)c1

conformer: shape, relative energy (kJ/mol)
- 1: C1-C2-O5-N6 62°; C2-O5-N6-C7 -180°; N6-C7-C8-C9 180°, 0.0
- 2: C1-C2-O5-N6 -61°; C2-O5-N6-C7 -180°; N6-C7-C8-C9 -1°, 0.1

c1nnc2ccc(CCC[C@@H]3CCCCNCC3)nc2n1

- 1: C6-C7-C8-C9 80°; C7-C8-C9-C10 59°; C8-C9-C10-C11 -90°; C9-C10-C11-C12 -78°, 0.0
- 2: C6-C7-C8-C9 68°; C7-C8-C9-C10 83°; C8-C9-C10-C11 -65°; C9-C10-C11-C12 -61°, 12.9
- 3: C6-C7-C8-C9 62°; C7-C8-C9-C10 85°; C8-C9-C10-C11 -56°; C9-C10-C11-C12 -62°, 14.7
- 4: C6-C7-C8-C9 70°; C7-C8-C9-C10 52°; C8-C9-C10-C11 55°; C9-C10-C11-C12 -175°, 16.4
- 5: C6-C7-C8-C9 106°; C7-C8-C9-C10 -66°; C8-C9-C10-C11 175°; C9-C10-C11-C12 -177°, 19.5

COC[C@@H](Cc1ccc(Cl)cc1)OC(C)=O

- 1: C1-O2-C3-C4 -179°; O2-C3-C4-C5 57°; C3-C4-C5-C6 58°; C4-C5-C6-C7 89°; C3-C4-O13-C14 158°, 0.0
- 2: C1-O2-C3-C4 178°; O2-C3-C4-C5 58°; C3-C4-C5-C6 53°; C4-C5-C6-C7 82°; C3-C4-O13-C14 84°, 1.1
- 3: C1-O2-C3-C4 177°; O2-C3-C4-C5 63°; C3-C4-C5-C6 -175°; C4-C5-C6-C7 84°; C3-C4-O13-C14 88°, 2.1
- 4: C1-O2-C3-C4 -179°; O2-C3-C4-C5 170°; C3-C4-C5-C6 -73°; C4-C5-C6-C7 107°; C3-C4-O13-C14 154°, 2.7
- 5: C1-O2-C3-C4 84°; O2-C3-C4-C5 67°; C3-C4-C5-C6 -174°; C4-C5-C6-C7 -92°; C3-C4-O13-C14 86°, 4.7

C=C(C#CC)CO/C=C\[S@@](C)=O

- 1: C1-C2-C6-O7 136°; C2-C6-O7-C8 -60°; C6-O7-C8-C9 148°; C8-C9-S10-C11 123°, 0.0
- 2: C1-C2-C6-O7 -5°; C2-C6-O7-C8 -80°; C6-O7-C8-C9 161°; C8-C9-S10-C11 80°, 3.5
- 3: C1-C2-C6-O7 -127°; C2-C6-O7-C8 68°; C6-O7-C8-C9 -170°; C8-C9-S10-C11 74°, 4.2
- 4: C1-C2-C6-O7 -4°; C2-C6-O7-C8 -80°; C6-O7-C8-C9 161°; C8-C9-S10-C11 110°, 4.3
- 5: C1-C2-C6-O7 123°; C2-C6-O7-C8 94°; C6-O7-C8-C9 -166°; C8-C9-S10-C11 74°, 6.6

Clc1ncnc(C#Cc2nc[nH]c2CNc2ccccc2)n1

- 1: N12-C13-C14-N15 24°; C13-C14-N15-C16 82°; C14-N15-C16-C17 162°, 0.0
- 2: N12-C13-C14-N15 26°; C13-C14-N15-C16 82°; C14-N15-C16-C17 -20°, 0.0
- 3: N12-C13-C14-N15 25°; C13-C14-N15-C16 82°; C14-N15-C16-C17 162°, 0.9
- 4: N12-C13-C14-N15 -145°; C13-C14-N15-C16 58°; C14-N15-C16-C17 -162°, 3.3

CP(C)CC(=O)/C=C\C1CCC1

- 1: C1-P2-C4-C5 -59°; P2-C4-C5-O6 82°; C4-C5-C7-C8 -177°; C7-C8-C9-C10 -85°, 0.0
- 2: C1-P2-C4-C5 45°; P2-C4-C5-O6 84°; C4-C5-C7-C8 172°; C7-C8-C9-C10 -168°, 0.5
- 3: C1-P2-C4-C5 170°; P2-C4-C5-O6 -101°; C4-C5-C7-C8 166°; C7-C8-C9-C10 95°, 0.7
- 4: C1-P2-C4-C5 70°; P2-C4-C5-O6 -100°; C4-C5-C7-C8 164°; C7-C8-C9-C10 -152°, 0.8
- 5: C1-P2-C4-C5 -70°; P2-C4-C5-O6 102°; C4-C5-C7-C8 167°; C7-C8-C9-C10 -162°, 1.5